**Enthalpies of isomers of C11H20F2NO5PS (computed, gas phase, 298.15 K, ±0.3 kcal/mol)**

isomer: enthalpy above the lowest of these (kcal/mol)
- CC[P@](C)N1C[C@@H](OCC(F)(F)S(C)(=O)=O)[C@H]1C(=O)OC: 1.8
- CC[P@](C)N1C[C@H](OCC(F)(F)S(C)(=O)=O)[C@@H]1C(=O)OC: 1.3
- CC[P@](C)N1C[C@H](OCC(F)(F)S(C)(=O)=O)[C@H]1C(=O)OC: 0.0
- CC[P@](C)N1C[C@@H](OCC(F)(F)S(C)(=O)=O)[C@@H]1C(=O)OC: 1.3